**Heats of reaction, calculated (isolated molecules, 298.15 K, ±0.7 kcal/mol)**

{"reaction": "C=CCCC(=S)OCCCl + 1,3-butadiene (C=CC=C) = S=C(CCC1CC=CCC1)OCCCl", "delta_h_kcal_per_mol": -40.2}
{"reaction": "C=CCCC(=S)OCCCl + hydrogen chloride (Cl) = CC(Cl)CCC(=S)OCCCl", "delta_h_kcal_per_mol": -18.2}